## Conformers, calculated (gas phase, atoms numbered as in the SMILES, hydrogens last, machine-learned potential, ±0.004 eV)

### CN(C)/C=C/OC(F)(F)F

conformer	shape	ΔE (eV)
1	C1-N2-C4-C5 7°; C4-C5-O6-C7 -117°; C5-O6-C7-F8 -58°	0.000
2	C1-N2-C4-C5 -140°; C4-C5-O6-C7 -13°; C5-O6-C7-F8 -55°	0.107

### CN(C)/C=C\P(C)C

conformer	shape	ΔE (eV)
1	C1-N2-C4-C5 8°; C4-C5-P6-C7 126°	0.000
2	C1-N2-C4-C5 -120°; C4-C5-P6-C7 -51°	0.273
3	C1-N2-C4-C5 -156°; C4-C5-P6-C7 -105°	0.280

### CN(C)/C=C/[S@](C)=O

conformer	shape	ΔE (eV)
1	C1-N2-C4-C5 -8°; C4-C5-S6-C7 113°	0.000
2	C1-N2-C4-C5 154°; C4-C5-S6-C7 119°	0.005
3	C1-N2-C4-C5 8°; C4-C5-S6-C7 -129°	0.012
4	C1-N2-C4-C5 -7°; C4-C5-S6-C7 -133°	0.017

### CN(C)/C=C\c1ccc(Cl)cc1

conformer	shape	ΔE (eV)
1	C1-N2-C4-C5 -174°; C4-C5-C6-C7 -161°	0.000
2	C1-N2-C4-C5 8°; C4-C5-C6-C7 -135°	0.039
3	C1-N2-C4-C5 -35°; C4-C5-C6-C7 -37°	0.040

### CN(C)/C=C\c1ccco1

conformer	shape	ΔE (eV)
1	C1-N2-C4-C5 169°; C4-C5-C6-C7 -13°	0.000
2	C1-N2-C4-C5 -151°; C4-C5-C6-C7 -138°	0.034
3	C1-N2-C4-C5 -5°; C4-C5-C6-C7 -52°	0.051
4	C1-N2-C4-C5 6°; C4-C5-C6-C7 48°	0.051
5	C1-N2-C4-C5 177°; C4-C5-C6-C7 159°	0.057